# Enthalpies of isomers (calculated, gas phase, 298.15 K, ±1 kJ/mol)

## C19H29NS

isomer: relative enthalpy (kJ/mol)
CC(C)[C@H]1CCCS[C@H]1[C@@H](C)c1nccc2c1CCCC2: 24.7
CC(C)[C@H]1CCCS[C@@H]1[C@H](C)c1nccc2c1CCCC2: 20.5
CC(C)[C@H]1CCCS[C@H]1[C@H](C)c1nccc2c1CCCC2: 12.2
CC(C)[C@H]1CCCS[C@@H]1[C@@H](C)c1nccc2c1CCCC2: 0.0

## C5H5NO2

C#C/C(CC=O)=N/O: 1.0
C#C/C(CC=O)=N\O: 0.0